Geometry, computed (gas phase, Å, at the energy minimum):

21
C6H8F2O4S
H 3.455 0.688 -0.403
O 3.313 -1.358 1.477
C -2.304 -0.119 -0.154
H 0.828 -0.464 2.287
O 1.425 -2.135 0.061
H -4.086 -0.605 -0.552
O -3.304 -1.010 -0.159
F -3.926 1.365 -0.921
H -1.063 -1.367 0.961
H -2.088 2.035 -0.481
F -2.191 1.025 -2.194
C -1.151 -0.407 0.474
C 2.877 -0.149 -0.783
H 2.058 0.190 -1.411
H 3.517 -0.841 -1.325
S 2.239 -1.073 0.575
C -0.005 0.496 0.509
C 1.151 0.080 1.400
C -2.572 1.166 -0.907
H 1.739 0.951 1.678
O 0.086 1.531 -0.133
SMILES: CS(=O)(=O)CC(=O)/C=C(/O)C(F)F

21
C6H8F2O4S
S 0.977 2.120 -0.841
F 1.210 -2.517 2.632
H -0.495 2.651 -2.597
H -0.081 0.906 -2.564
H -1.231 2.309 -0.022
H 1.117 2.104 -3.140
F -0.706 -3.564 2.684
O -1.234 -2.544 0.123
C -0.723 0.231 0.156
C -0.376 1.695 0.252
O 1.260 3.507 -0.635
H -0.008 1.974 1.238
O -1.538 -0.133 -0.700
C 0.245 -3.060 1.863
H 0.661 -0.353 1.761
C -0.074 -0.695 1.053
H -1.587 -1.792 -0.414
C -0.376 -2.013 0.976
C 0.294 1.919 -2.454
O 1.999 1.133 -0.653
H 0.667 -3.878 1.282
SMILES: CS(=O)(=O)CC(=O)/C=C(\O)C(F)F

56
C20H33N3
C 2.354 -1.925 -0.575
C -0.816 0.709 -3.470
H -4.142 3.329 1.005
H -5.489 4.337 -0.928
C 2.987 -2.929 3.047
H -4.400 5.158 -2.837
N 3.287 -2.316 4.260
C 2.301 -4.148 0.601
H 2.539 -2.529 -1.466
C -3.627 3.156 -3.005
C 2.874 -2.181 1.864
N -2.540 2.822 -0.228
H 0.956 -1.140 -2.796
H -0.707 -0.064 -4.233
C -0.943 1.160 -1.026
C -3.786 4.475 -2.248
C 3.773 -3.162 5.330
H -2.168 2.475 0.646
C 0.953 -1.319 -0.662
H 1.491 0.307 -1.964
H -2.801 4.939 -2.169
C 3.855 -0.985 4.214
C 2.428 -4.904 1.759
C -0.642 0.098 -2.079
H 0.214 -2.125 -0.624
H -0.015 1.438 -3.636
N -2.082 1.396 -3.684
H 2.870 -4.938 3.842
H 3.056 -1.116 1.873
H 3.987 -2.541 6.196
H -4.489 2.502 -2.832
H -4.149 5.272 -0.295
C 2.771 -4.315 2.968
C -3.955 3.144 -0.053
H 3.015 -3.885 5.624
H -0.168 1.933 -1.057
C -2.337 2.417 -2.669
H 3.092 -1.119 -0.577
H 3.151 -0.282 3.772
H 4.790 -0.942 3.643
H 2.038 -4.619 -0.337
H -2.840 0.722 -3.675
H 4.052 -0.656 5.231
H -1.514 3.138 -2.737
H -4.574 2.281 -0.335
C 0.752 -0.501 -1.930
H -1.379 -0.709 -1.974
H 4.684 -3.709 5.057
H -3.596 3.354 -4.077
C -2.295 1.821 -1.259
H 2.268 -5.973 1.726
C -4.399 4.368 -0.851
H 0.784 -0.702 0.223
H -3.073 1.036 -1.223
H -0.923 0.722 -0.023
C 2.528 -2.775 0.653
SMILES: CN(C)c1cccc(CCC[C@@H]2CN[C@H]3CCCCN[C@@H]3C2)c1

56
C20H33N3
C -0.151 2.283 -2.571
H 4.479 -3.855 4.191
H -0.606 -0.494 4.085
H -0.431 -1.047 -2.730
H -1.226 4.489 -5.060
H 2.537 -5.396 2.322
H -2.016 2.999 -4.589
H -2.762 -1.277 0.874
H -0.825 -2.042 -0.504
C -3.132 3.773 -2.272
H -1.587 5.243 -2.594
H -3.125 1.971 -1.348
H 5.071 -2.485 3.237
H -2.929 5.337 -3.703
C -1.732 -1.141 1.215
C -1.163 2.523 -1.434
H 0.010 1.504 0.048
H 4.043 -5.184 1.409
C -1.370 -2.276 2.179
H 0.537 3.015 -4.431
N -2.521 2.482 -1.977
H -1.705 1.576 0.421
H 1.666 -0.174 5.013
H -2.115 -2.320 2.976
H 3.531 -1.547 4.266
C -2.269 4.635 -3.192
H -4.085 3.564 -2.762
C -1.442 3.845 -4.206
H 5.367 -4.122 2.679
C 3.113 -4.702 1.699
C 1.062 -2.887 2.361
C 0.216 -1.108 3.742
C 2.557 -1.713 3.834
N 3.427 -3.465 2.383
C -1.141 0.023 -0.993
C 4.641 -3.482 3.172
H -1.332 0.983 -3.541
C 1.491 -0.929 4.259
C 2.364 -2.704 2.859
C -0.803 -1.075 0.010
H 0.865 -3.648 1.621
H -2.179 -0.112 -1.321
H 0.227 -0.933 0.353
H -1.412 -3.229 1.647
H -0.959 3.492 -0.955
C -0.242 -0.097 -2.226
H 2.547 -4.508 0.790
H 0.389 4.257 -3.195
C -0.104 3.381 -3.628
H -3.354 4.348 -1.362
H 0.844 2.235 -2.115
N -0.377 0.982 -3.197
H -1.701 -0.197 1.763
C -0.990 1.421 -0.391
H 0.803 -0.115 -1.895
C -0.002 -2.097 2.783
SMILES: CN(C)c1cccc(CCC[C@@H]2CN[C@H]3CCCCN[C@H]3C2)c1